Electron affinities of radicals, calculated (isolated molecules, 298.15 K, ±2 kJ/mol):

| radical | anion | electron affinity (kJ/mol) |
| --- | --- | --- |
| C=C(C)c1ccc([CH]C#N)[nH]1 | C=C(C)c1ccc([CH-]C#N)[nH]1 | 171 |
| C=C(C)C1=CC=C(CC#N)[N]1 | C=C(C)c1ccc(CC#N)[n-]1 | 240 |